## Bonds broken and formed (calculated, gas phase, 298.15 K, bond dissociation enthalpies in kJ/mol, ±2 kJ/mol)

CSc1nnno1 + Cl → ClCSc1nnno1 + [H][H]
Broken: C-H in CSc1nnno1 407.8, Cl-H in Cl 431.1
Formed: C-Cl in ClCSc1nnno1 316.6, H-H in [H][H] 435.4
ΔH = 838.9 - 752.0 = 86.9 kJ/mol

COC(=O)c1cccc(NC(=O)c2cccnn2)c1 + S → COC(=O)c1cccc(S)c1 + NC(=O)c1cccnn1
Broken: C-N in COC(=O)c1cccc(NC(=O)c2cccnn2)c1 486.5, S-H in S 380.5
Formed: C-S in COC(=O)c1cccc(S)c1 367.4, N-H in NC(=O)c1cccnn1 489.6
ΔH = 867.0 - 857.0 = 10.0 kJ/mol